Molecules relaxed and distorted, computed positions (Å). Atoms in the order of the SMILES, hydrogens last

OC[C@H]1N[C@H]1Cl

Relaxed:
atom	x (Å)	y (Å)	z (Å)
O1	1.72	0.28	1.38
C2	0.62	0.86	0.70
C3	0.24	0.03	-0.49
N4	-0.43	-1.25	-0.14
C5	-1.16	-0.24	-0.87
Cl6	-2.52	0.51	-0.06
H7	1.42	-0.58	1.69
H8	-0.24	0.97	1.36
H9	0.94	1.85	0.38
H10	0.97	0.00	-1.29
H11	-0.16	-2.00	-0.75
H12	-1.39	-0.41	-1.91

2.70 eV higher:
atom	x (Å)	y (Å)	z (Å)
O1	1.81	0.31	1.49
C2	0.58	0.87	0.69
C3	0.31	-0.16	-0.50
N4	-0.34	-1.16	-0.15
C5	-1.24	-0.19	-0.85
Cl6	-2.57	0.51	-0.02
H7	1.44	-0.57	1.63
H8	-0.07	0.94	1.37
H9	0.96	1.75	0.31
H10	1.05	0.12	-1.31
H11	-0.13	-2.06	-0.73
H12	-1.46	-0.34	-1.99

CC[C@H](O)C(C)=O

Relaxed:
atom	x (Å)	y (Å)	z (Å)
C1	0.80	-0.97	1.38
C2	0.38	0.47	1.13
C3	-0.86	0.58	0.24
O4	-1.97	0.00	0.86
C5	-0.63	-0.07	-1.12
C6	0.52	0.42	-1.95
O7	-1.36	-0.96	-1.49
H8	-0.02	-1.54	1.82
H9	1.64	-1.02	2.07
H10	1.09	-1.47	0.46
H11	1.19	1.04	0.69
H12	0.13	0.95	2.08
H13	-1.05	1.64	0.04
H14	-2.31	-0.66	0.23
H15	1.45	0.03	-1.54
H16	0.41	0.07	-2.97
H17	0.59	1.51	-1.93

0.28 eV higher:
atom	x (Å)	y (Å)	z (Å)
C1	0.88	-0.92	1.34
C2	0.38	0.47	1.13
C3	-0.86	0.58	0.24
O4	-1.97	0.00	0.86
C5	-0.63	-0.07	-1.12
C6	0.52	0.42	-1.95
O7	-1.36	-0.96	-1.49
H8	-0.02	-1.54	1.82
H9	1.64	-1.02	2.07
H10	1.09	-1.47	0.46
H11	1.19	1.04	0.69
H12	0.13	0.95	2.08
H13	-1.05	1.64	0.04
H14	-2.31	-0.66	0.23
H15	1.45	0.03	-1.54
H16	0.41	0.07	-2.97
H17	0.59	1.51	-1.93